## Electron affinities of radicals (calculated, gas phase, 298.15 K, machine-learned potential, ±2 kJ/mol)

radical	anion	electron affinity (kJ/mol)
[C]#CCC=CC=CC(C)C	[C-]#CCC=CC=CC(C)C	290.4
[C]#CCC=CC=CCOC	[C-]#CCC=CC=CCOC	300.7